# Geometry and vibrations (calculated, gas phase, Å, at the energy minimum)

## O=C[C@H](/C=C\c1ccc(Cl)cc1)C(F)(F)F, C11H8ClF3O

Vibrational wavenumbers, cm⁻¹: 26, 47, 60, 66, 85, 112, 147, 186, 203, 243, 290, 325, 360, 381, 416, 418, 439, 479, 538, 560, 578, 591, 640, 682, 719, 734, 769, 817, 848, 867, 891, 972, 985, 1001, 1004, 1034, 1074, 1090, 1122, 1130, 1163, 1206, 1214, 1219, 1253, 1270, 1287, 1315, 1342, 1374, 1420, 1430, 1450, 1533, 1610, 1643, 1693, 1781, 2968, 3114, 3152, 3182, 3183, 3198, 3214, 3215
Zero-point energy: 438.8 kJ/mol
Entropy at 298.15 K (vibrations below 60 cm^-1 counted as 60): 514.4 J/(mol K)
Rotational constants (GHz): 0.958, 0.202, 0.194

24
O=C[C@H](/C=C\c1ccc(Cl)cc1)C(F)(F)F
F 2.3736 2.2020 -2.3516
H 1.0734 0.4739 -0.8987
H -0.1285 -1.4254 -0.8589
C 0.1278 0.5986 -2.8080
C -0.3614 -1.6679 2.9935
F 1.6795 2.9476 -0.4522
Cl 0.8646 -4.0707 3.0604
H -1.3373 0.2307 2.9086
C -1.3152 0.7821 0.3162
C -0.8171 1.4875 -0.7074
H -1.3596 2.3633 -1.0399
H -0.2198 1.3135 -3.5713
C 0.3305 -2.5884 0.8687
C 0.2393 -2.6764 2.2502
C 0.4594 1.1891 -1.4428
C 1.2808 2.4487 -1.6201
F 0.5909 3.4075 -2.2548
C -0.8653 -0.5562 2.3353
C -0.1737 -1.4668 0.2204
O 0.1945 -0.5810 -3.0396
H 0.7806 -3.3925 0.3057
H -2.2196 1.1671 0.7739
C -0.7632 -0.4268 0.9457
H -0.4342 -1.7597 4.0668

## COCN(C)/C=C/c1ccc(F)cc1, C11H14FNO

Vibrational wavenumbers, cm⁻¹: 32, 39, 75, 86, 93, 157, 187, 208, 231, 260, 278, 310, 356, 401, 416, 423, 466, 508, 517, 543, 632, 647, 723, 800, 804, 825, 853, 866, 908, 937, 953, 962, 971, 1032, 1064, 1102, 1114, 1138, 1150, 1177, 1185, 1216, 1228, 1255, 1265, 1310, 1313, 1325, 1337, 1387, 1421, 1423, 1444, 1465, 1480, 1491, 1499, 1503, 1518, 1525, 1552, 1634, 1657, 1696, 3003, 3006, 3020, 3075, 3084, 3113, 3137, 3146, 3163, 3179, 3182, 3188, 3213, 3214
Zero-point energy: 610.7 kJ/mol
Entropy at 298.15 K (vibrations below 60 cm^-1 counted as 60): 492.1 J/(mol K)
Rotational constants (GHz): 1.766, 0.253, 0.245

28
COCN(C)/C=C/c1ccc(F)cc1
H -1.8525 0.0357 -2.8407
C 1.5580 0.3347 0.6976
C 3.9792 0.0820 0.6643
C 2.9926 2.2552 0.2841
O -3.2360 -0.9043 -1.6141
C -3.1360 0.0450 -0.5769
H -2.8950 1.0307 -0.9871
H -1.9219 -1.3856 2.1611
N -2.1613 -0.2591 0.4286
H -1.2098 -1.3073 -1.8718
C -2.0794 -0.9521 -2.4274
H 0.1964 -1.2204 1.3777
H -2.2929 -1.6385 -3.2409
F 5.3253 1.9639 0.2466
C -2.3554 -1.4852 1.1666
H -4.1249 0.0646 -0.1240
H 2.6020 -1.5130 1.0179
C 2.7071 -0.4552 0.8160
C -0.8799 0.2258 0.2855
H -3.4219 -1.6732 1.2614
H -1.8953 -2.3457 0.6709
H 4.8656 -0.5287 0.7507
H 0.8660 2.3514 0.4049
C 4.0980 1.4316 0.3928
C 0.2382 -0.2858 0.8342
H 3.1274 3.3102 0.0968
C 1.7295 1.7021 0.4480
H -0.8229 1.1210 -0.3228

## O=[N+]([O-])CSCC(F)F, C3H5F2NO2S

Vibrational wavenumbers, cm⁻¹: 31, 54, 65, 130, 196, 221, 274, 384, 456, 470, 568, 606, 724, 784, 813, 851, 924, 947, 1044, 1105, 1153, 1214, 1238, 1276, 1304, 1391, 1400, 1428, 1452, 1464, 1615, 3083, 3108, 3120, 3148, 3203
Zero-point energy: 246.7 kJ/mol
Entropy at 298.15 K (vibrations below 60 cm^-1 counted as 60): 409.2 J/(mol K)
Rotational constants (GHz): 2.706, 0.728, 0.674

14
O=[N+]([O-])CSCC(F)F
H 0.9244 0.6990 -1.0454
S -0.9718 0.9902 0.4167
C 0.9226 -0.5019 1.7580
F 1.9068 -0.2045 0.8653
O -1.4620 0.8406 -3.0011
H 0.9492 0.2503 2.5446
H -0.1144 2.1050 -1.4792
H -1.1579 -0.9157 1.7799
N -0.7721 0.2553 -2.1859
H -0.3594 -1.3353 0.2574
C -0.0876 1.0768 -1.1369
F 1.2308 -1.7061 2.2999
O -0.6009 -0.9544 -2.1308
C -0.4075 -0.5994 1.0576

## CC(C)Oc1ncns1, C5H8N2OS

Vibrational wavenumbers, cm⁻¹: 63, 75, 157, 216, 254, 271, 294, 378, 427, 468, 567, 616, 662, 762, 809, 842, 886, 925, 942, 955, 958, 1140, 1178, 1207, 1229, 1267, 1310, 1374, 1382, 1416, 1426, 1485, 1490, 1494, 1504, 1519, 1557, 3046, 3050, 3089, 3123, 3134, 3139, 3144, 3226
Zero-point energy: 349.6 kJ/mol
Entropy at 298.15 K (vibrations below 60 cm^-1 counted as 60): 391.1 J/(mol K)
Rotational constants (GHz): 3.428, 0.853, 0.751

17
CC(C)Oc1ncns1
N 0.9458 -1.2935 -0.9581
C -0.2016 1.8788 1.4979
C 0.4434 -0.1557 -1.3539
H -0.2346 1.7577 2.5794
C -0.1141 0.5236 0.8398
H -1.2172 -1.3131 0.6210
H 0.6597 2.4912 1.2412
H 1.8246 -2.9371 -1.9656
N 1.2345 -1.4400 -3.2629
H -1.1064 2.3946 1.1795
C 1.3715 -1.9633 -2.0725
H -2.2241 0.1320 0.8514
S 0.5095 0.0411 -3.0667
H -1.3382 -0.5646 2.2149
O -0.0675 0.7934 -0.5915
C -1.2997 -0.3640 1.1448
H 0.8145 0.0187 1.1015

## CS(=O)(=O)c1c[nH]nc1C(F)(F)F, C5H5F3N2O2S

Vibrational wavenumbers, cm⁻¹: 40, 60, 107, 129, 155, 192, 217, 284, 296, 316, 352, 405, 426, 490, 512, 563, 573, 591, 612, 677, 751, 760, 788, 868, 956, 976, 982, 1053, 1088, 1162, 1182, 1200, 1232, 1282, 1309, 1356, 1389, 1421, 1460, 1466, 1497, 1529, 1570, 3065, 3168, 3189, 3283, 3671
Zero-point energy: 303.0 kJ/mol
Entropy at 298.15 K (vibrations below 60 cm^-1 counted as 60): 450.7 J/(mol K)
Rotational constants (GHz): 1.069, 0.644, 0.478

18
CS(=O)(=O)c1c[nH]nc1C(F)(F)F
N -1.7337 -1.6377 -0.2979
H -2.3262 1.4899 0.4181
N -2.5223 -0.5653 -0.1314
S 0.7364 1.2773 0.8103
C 1.5817 1.6883 -0.6811
O 1.6404 0.5644 1.6551
H 1.9976 0.7847 -1.1152
O 0.0652 2.4553 1.2743
C 0.6417 -2.1446 -0.0856
C -0.5164 -1.1949 -0.0324
F 1.6875 -1.5748 -0.7034
C -1.8530 0.5436 0.2271
F 1.0434 -2.5000 1.1311
F 0.3316 -3.2486 -0.7537
C -0.5263 0.1801 0.3034
H 2.3757 2.3714 -0.3864
H -3.5105 -0.6678 -0.2756
H 0.8872 2.1786 -1.3566

## FC(F)c1cccc(/C=C\Oc2ccccc2)c1, C15H12F2O

Vibrational wavenumbers, cm⁻¹: 18, 21, 31, 38, 84, 121, 133, 177, 199, 254, 274, 338, 360, 403, 421, 430, 491, 506, 510, 562, 578, 622, 649, 672, 704, 710, 729, 769, 771, 806, 822, 841, 880, 915, 928, 931, 940, 947, 983, 998, 1002, 1015, 1018, 1044, 1083, 1083, 1100, 1111, 1131, 1172, 1186, 1190, 1196, 1260, 1268, 1293, 1323, 1330, 1352, 1353, 1376, 1405, 1444, 1491, 1494, 1525, 1530, 1634, 1641, 1647, 1660, 1710, 3102, 3173, 3176, 3187, 3193, 3195, 3195, 3205, 3209, 3210, 3216, 3219
Zero-point energy: 609.6 kJ/mol
Entropy at 298.15 K (vibrations below 60 cm^-1 counted as 60): 522.5 J/(mol K)
Rotational constants (GHz): 0.730, 0.190, 0.160

30
FC(F)c1cccc(/C=C\Oc2ccccc2)c1
F -4.2506 -0.4953 2.3163
H -1.0165 -0.0798 0.6143
C -3.3283 0.4038 1.8731
H 1.9462 -1.5632 2.0465
H 2.9547 1.0456 -1.1874
H 5.2082 1.3695 -0.2294
C -1.8393 0.0141 -0.0782
C 3.9332 -0.7196 2.1094
O 1.0608 -0.5152 -0.0988
C -1.6103 -0.1193 -1.4562
H -2.4153 0.2626 2.4495
C -3.9848 0.2509 -1.8323
C 4.8556 0.0985 1.4627
C 2.3376 -0.2993 0.3705
C -2.7053 0.0047 -2.3172
H 5.8373 0.2512 1.8863
C -4.1990 0.3824 -0.4689
H -5.1883 0.5710 -0.0772
C 3.2391 0.5345 -0.2792
H -0.2772 -0.4807 -3.1228
C 2.6725 -0.9241 1.5658
F -3.8284 1.6354 2.1716
H -4.8124 0.3373 -2.5218
C -3.1162 0.2626 0.4008
C 0.8896 -0.5332 -1.4517
C 4.5036 0.7221 0.2728
H 1.7841 -0.7314 -2.0270
H -2.5481 -0.0967 -3.3831
C -0.2997 -0.3822 -2.0455
H 4.1976 -1.2061 3.0374